Reaction enthalpies from bond strengths, calculated (gas phase, 298.15 K, bond dissociation enthalpies in kJ/mol, machine-learned potential, ±3 kJ/mol)

CC(C)c1cccc(C(=O)NCBr)c1 + ClCl -> O=C(NCBr)c1cccc(Cl)c1 + CC(C)Cl
Broken: C-C in CC(C)c1cccc(C(=O)NCBr)c1 425.9, Cl-Cl in ClCl 242.0
Formed: C-Cl in O=C(NCBr)c1cccc(Cl)c1 403.9, C-Cl in CC(C)Cl 356.8
ΔH = 667.9 - 760.7 = -92.8 kJ/mol